Conformers of O=C(O)[C@@H](F)[C@]1(C(=O)CCO)CO1 (calculated, isolated molecules, atoms numbered as in the SMILES, hydrogens last, machine-learned potential, ±0.1 kcal/mol)

conformer: shape | ΔE (kcal/mol)
1: O1-C2-O3-H14 -180°; O1-C2-C4-F5 173°; C2-C4-C6-C7 180°; C4-C6-C7-O8 -35°; C6-C7-C9-C10 174°; hydrogen bond O11-H···O8 2.19 Å | 0.00
2: O1-C2-O3-H14 1°; O1-C2-C4-F5 -106°; C2-C4-C6-C7 63°; C4-C6-C7-O8 11°; C6-C7-C9-C10 98°; hydrogen bond O11-H···O1 2.11 Å | 0.87
3: O1-C2-O3-H14 -179°; O1-C2-C4-F5 172°; C2-C4-C6-C7 -176°; C4-C6-C7-O8 -55°; C6-C7-C9-C10 98° | 2.32
4: O1-C2-O3-H14 1°; O1-C2-C4-F5 170°; C2-C4-C6-C7 -178°; C4-C6-C7-O8 -38°; C6-C7-C9-C10 175° | 2.50
5: O1-C2-O3-H14 174°; O1-C2-C4-F5 -175°; C2-C4-C6-C7 -40°; C4-C6-C7-O8 -24°; C6-C7-C9-C10 175° | 3.40